Distorted molecules, calculated positions (Å), relaxed positions (Å), forces (kJ/mol/Å, ±0.9) and work on the way back, half of force times distance (kJ/mol). Atoms in the order of the SMILES, hydrogens last

C[S@@](=O)[C@H](O)/C=C\C(=O)c1ccc([N+](=O)[O-])cc1:

| atom | x (Å) | y (Å) | z (Å) | x0 (Å) | y0 (Å) | z0 (Å) | Fx (kJ/mol/Å) | Fy (kJ/mol/Å) | Fz (kJ/mol/Å) | work (kJ/mol) |
| --- | --- | --- | --- | --- | --- | --- | --- | --- | --- | --- |
| C1 | 3.071 | -3.079 | 0.166 | 3.038 | -3.079 | 0.198 | -129.8 | 54.0 | -99.7 | 0.5 |
| S2 | 3.417 | -1.327 | 0.093 | 3.421 | -1.330 | 0.098 | 111.3 | 26.9 | -55.2 | 0.0 |
| O3 | 4.866 | -1.213 | -0.353 | 4.854 | -1.248 | -0.328 | -58.7 | -13.0 | 28.7 | 0.9 |
| C4 | 2.608 | -0.974 | -1.562 | 2.556 | -1.038 | -1.551 | -333.5 | -209.5 | 60.1 | 15.7 |
| O5 | 3.490 | -1.257 | -2.553 | 3.496 | -1.329 | -2.526 | 103.4 | -12.0 | 5.6 | 0.8 |
| C6 | 2.100 | 0.421 | -1.577 | 2.099 | 0.382 | -1.603 | 64.3 | -113.4 | -31.0 | 2.6 |
| C7 | 1.028 | 0.881 | -0.943 | 1.028 | 0.894 | -0.974 | 75.1 | 97.4 | -47.2 | 1.4 |
| C8 | 0.205 | 0.134 | -0.067 | 0.157 | 0.084 | -0.106 | -77.3 | -195.6 | 16.7 | 6.4 |
| O9 | 0.504 | -1.014 | 0.284 | 0.489 | -1.032 | 0.271 | 15.1 | 43.3 | 15.3 | -0.6 |
| C10 | -1.115 | 0.653 | 0.296 | -1.158 | 0.650 | 0.329 | -319.4 | 170.5 | 124.8 | 8.7 |
| C11 | -1.800 | 0.113 | 1.430 | -1.783 | 0.077 | 1.438 | 212.1 | -221.6 | 173.4 | 6.5 |
| C12 | -3.016 | 0.563 | 1.956 | -3.007 | 0.551 | 1.878 | 101.5 | 160.8 | -372.3 | 14.0 |
| C13 | -3.608 | 1.587 | 1.153 | -3.597 | 1.595 | 1.180 | -133.2 | -77.5 | 234.2 | 2.1 |
| N14 | -4.950 | 2.107 | 1.626 | -4.901 | 2.104 | 1.637 | 68.9 | -28.3 | 25.0 | 1.9 |
| O15 | -5.379 | 1.532 | 2.632 | -5.398 | 1.578 | 2.620 | -25.7 | 76.5 | -82.1 | 2.5 |
| O16 | -5.469 | 3.049 | 1.026 | -5.401 | 3.020 | 1.002 | 29.0 | -85.1 | 52.3 | 1.6 |
| C17 | -3.044 | 2.162 | 0.061 | -3.011 | 2.177 | 0.069 | 33.8 | 45.1 | -43.1 | 0.7 |
| C18 | -1.822 | 1.751 | -0.364 | -1.777 | 1.700 | -0.351 | 182.1 | -377.3 | 254.4 | 15.4 |
| H19 | 3.610 | -3.452 | 0.994 | 3.633 | -3.482 | 1.013 | 74.2 | -49.8 | 67.9 | 2.2 |
| H20 | 3.369 | -3.524 | -0.810 | 3.315 | -3.548 | -0.743 | -35.9 | 12.7 | 80.1 | 3.5 |
| H21 | 1.985 | -3.117 | 0.413 | 1.976 | -3.186 | 0.407 | 66.6 | -28.8 | -48.5 | 0.8 |
| H22 | 1.640 | -1.735 | -1.595 | 1.722 | -1.736 | -1.587 | 224.6 | 172.9 | 8.2 | 9.2 |
| H23 | 4.372 | -1.330 | -2.093 | 4.367 | -1.287 | -2.073 | -31.0 | 15.8 | -22.6 | 0.2 |
| H24 | 2.669 | 1.028 | -2.242 | 2.712 | 1.028 | -2.218 | 15.2 | 63.0 | -31.5 | -0.1 |
| H25 | 0.801 | 1.890 | -1.149 | 0.801 | 1.943 | -1.097 | -43.2 | 97.4 | 4.8 | 2.7 |
| H26 | -1.240 | -0.758 | 2.059 | -1.293 | -0.742 | 1.946 | -128.3 | 209.3 | -171.6 | 14.8 |
| H27 | -3.472 | 0.134 | 2.785 | -3.506 | 0.135 | 2.739 | -67.3 | -43.7 | 115.8 | -1.5 |
| H28 | -3.456 | 2.986 | -0.456 | -3.516 | 2.980 | -0.444 | -89.1 | 52.7 | -18.5 | 2.4 |
| H29 | -1.335 | 2.098 | -1.178 | -1.315 | 2.138 | -1.223 | 95.1 | 157.1 | -243.9 | 9.6 |

Sum of the work: 125.0 kJ/mol. Energy above the relaxed shape: 131.3 kJ/mol

N#C[C@H]1CC[C@H](C2CC2)CC1:

| atom | x (Å) | y (Å) | z (Å) | x0 (Å) | y0 (Å) | z0 (Å) | Fx (kJ/mol/Å) | Fy (kJ/mol/Å) | Fz (kJ/mol/Å) | work (kJ/mol) |
| --- | --- | --- | --- | --- | --- | --- | --- | --- | --- | --- |
| N1 | 2.597 | 1.004 | -3.884 | 2.758 | 1.065 | -3.873 | 115.7 | 224.9 | -529.6 | 13.3 |
| C2 | 2.403 | 0.591 | -2.871 | 2.312 | 0.654 | -2.888 | -29.9 | -286.0 | 529.7 | -12.2 |
| C3 | 1.922 | 0.068 | -1.573 | 1.724 | 0.148 | -1.646 | -674.0 | 794.1 | -831.5 | 128.8 |
| C4 | 1.665 | 1.280 | -0.759 | 1.479 | 1.293 | -0.655 | -458.0 | 212.8 | 286.5 | 58.9 |
| C5 | 0.983 | 0.784 | 0.549 | 0.865 | 0.758 | 0.632 | -241.8 | 173.9 | 219.0 | 21.1 |
| C6 | -0.556 | 0.111 | 0.444 | -0.427 | -0.015 | 0.376 | 957.5 | -411.5 | -43.3 | 89.2 |
| C7 | -0.968 | -0.522 | 1.691 | -1.006 | -0.552 | 1.658 | -117.7 | -217.8 | 76.8 | 4.2 |
| C8 | -2.498 | -0.931 | 1.668 | -2.482 | -0.802 | 1.757 | 1023.4 | 275.7 | 642.3 | 54.6 |
| C9 | -1.820 | 0.315 | 2.558 | -1.856 | 0.338 | 2.518 | -140.7 | 53.4 | -114.0 | 5.4 |
| C10 | 0.010 | -1.014 | -0.587 | -0.180 | -1.136 | -0.633 | -1160.0 | 624.8 | -516.6 | 84.0 |
| C11 | 0.545 | -0.553 | -1.971 | 0.425 | -0.615 | -1.930 | 54.7 | -405.6 | 216.9 | 13.7 |
| H12 | 2.416 | -0.550 | -1.135 | 2.447 | -0.545 | -1.205 | 602.7 | -684.3 | 463.5 | -8.6 |
| H13 | 2.458 | 1.946 | -0.505 | 2.414 | 1.815 | -0.453 | 102.1 | -7.9 | -7.0 | -1.9 |
| H14 | 0.761 | 2.115 | -1.033 | 0.801 | 2.013 | -1.120 | 239.0 | -237.6 | -62.9 | 19.6 |
| H15 | 0.925 | 1.536 | 1.372 | 0.671 | 1.580 | 1.324 | -7.9 | 61.2 | -100.5 | 4.8 |
| H16 | 1.516 | 0.111 | 1.158 | 1.581 | 0.092 | 1.126 | 108.9 | -170.0 | -3.3 | 5.2 |
| H17 | -1.192 | 0.708 | 0.026 | -1.157 | 0.679 | -0.059 | -367.4 | 337.5 | -231.2 | -1.5 |
| H18 | -0.292 | -1.319 | 2.162 | -0.367 | -1.253 | 2.182 | -87.1 | 128.7 | -87.3 | 6.6 |
| H19 | -3.180 | -0.784 | 1.098 | -3.085 | -0.554 | 0.895 | -707.1 | 215.9 | -732.8 | 65.6 |
| H20 | -2.692 | -1.582 | 2.381 | -2.823 | -1.659 | 2.318 | -86.3 | -323.3 | 280.1 | 9.3 |
| H21 | -1.977 | 0.171 | 3.650 | -1.775 | 0.247 | 3.590 | 53.6 | 33.4 | -107.1 | 9.9 |
| H22 | -1.879 | 1.368 | 2.093 | -2.045 | 1.339 | 2.158 | -39.8 | -159.7 | 123.1 | 9.6 |
| H23 | 0.396 | -1.711 | -0.157 | 0.498 | -1.870 | -0.184 | 549.9 | -728.4 | 490.1 | 79.3 |
| H24 | -1.158 | -1.691 | -0.752 | -1.115 | -1.657 | -0.841 | 285.1 | 160.8 | -20.8 | 9.8 |
| H25 | -0.149 | 0.038 | -2.491 | -0.275 | 0.066 | -2.422 | -49.9 | 136.6 | -41.1 | 3.6 |
| H26 | 0.558 | -1.555 | -2.599 | 0.621 | -1.432 | -2.624 | 75.0 | 198.3 | 101.2 | 13.3 |

Sum of the work: 685.7 kJ/mol. Energy above the relaxed shape: 710.2 kJ/mol